Bond strengths of trimethyl phosphate, COP(=O)(OC)OC (calculated, isolated molecules, 298.15 K, machine-learned potential, ±0.5 kcal/mol):

bond: radicals formed | bond dissociation enthalpy (kcal/mol)
- O-P: methoxy radical, C[O] + CO[P](=O)OC | 112.7
- C-H: [CH2]OP(=O)(OC)OC + hydrogen atom, [H] | 99.8
- C-O: methyl radical, [CH3] + COP([O])(=O)OC | 89.9